## Bond lengths and angles (calculated, gas phase, atoms numbered as in the SMILES, hydrogens last)

### O=C(C[C@H]1CN[C@H]2C[C@@H]12)[C@@H]1OCC[C@H]2CNCC[C@@H]21

| bond | length (Å) |
| --- | --- |
| O1=C2 | 1.212 |
| C2-C3 | 1.508 |
| C3-C4 | 1.516 |
| C4-C5 | 1.544 |
| C5-N6 | 1.471 |
| N6-C7 | 1.453 |
| C7-C8 | 1.496 |
| C8-C9 | 1.515 |
| C2-C10 | 1.520 |
| C10-O11 | 1.418 |
| O11-C12 | 1.418 |
| C12-C13 | 1.528 |
| C13-C14 | 1.531 |
| C14-C15 | 1.529 |
| C15-N16 | 1.455 |
| N16-C17 | 1.459 |
| C17-C18 | 1.525 |
| C18-C19 | 1.528 |
| C9-C4 | 1.515 |
| C19-C10 | 1.556 |
| C9-C7 | 1.506 |
| C19-C14 | 1.529 |

| angle | value (degrees) |
| --- | --- |
| O1-C2-C3 | 122.7 |
| O1-C2-C10 | 119.6 |
| C3-C2-C10 | 117.7 |
| C2-C3-C4 | 113.4 |
| C3-C4-C5 | 112.1 |
| C3-C4-C9 | 114.8 |
| C5-C4-C9 | 103.0 |
| C4-C5-N6 | 107.7 |
| C5-N6-C7 | 105.2 |
| N6-C7-C8 | 116.4 |
| N6-C7-C9 | 110.4 |
| C8-C7-C9 | 60.6 |
| C7-C8-C9 | 60.0 |
| C8-C9-C4 | 116.2 |

### NC/C=C/[C@H]1C[C@@H]1CC(=O)O

| bond | length (Å) |
| --- | --- |
| N1-C2 | 1.465 |
| C2-C3 | 1.499 |
| C3=C4 | 1.335 |
| C4-C5 | 1.483 |
| C5-C6 | 1.511 |
| C6-C7 | 1.502 |
| C7-C8 | 1.499 |
| C8-C9 | 1.505 |
| C9=O10 | 1.203 |
| C9-O11 | 1.350 |
| C7-C5 | 1.498 |

| angle | value (degrees) |
| --- | --- |
| N1-C2-C3 | 114.7 |
| C2-C3-C4 | 123.9 |
| C3-C4-C5 | 124.3 |
| C4-C5-C6 | 120.5 |
| C4-C5-C7 | 120.9 |
| C6-C5-C7 | 59.9 |
| C5-C6-C7 | 59.6 |
| C6-C7-C8 | 119.9 |
| C6-C7-C5 | 60.5 |
| C8-C7-C5 | 119.6 |
| C7-C8-C9 | 112.0 |
| C8-C9-O10 | 125.9 |
| C8-C9-O11 | 111.6 |
| O10-C9-O11 | 122.5 |

### CC[C@H]1CC(=O)N(Br)C1

| bond | length (Å) |
| --- | --- |
| C1-C2 | 1.522 |
| C2-C3 | 1.519 |
| C3-C4 | 1.531 |
| C4-C5 | 1.519 |
| C5=O6 | 1.205 |
| C5-N7 | 1.382 |
| N7-Br8 | 1.839 |
| N7-C9 | 1.455 |
| C9-C3 | 1.533 |

| angle | value (degrees) |
| --- | --- |
| C1-C2-C3 | 112.5 |
| C2-C3-C4 | 115.0 |
| C2-C3-C9 | 113.3 |
| C4-C3-C9 | 102.9 |
| C3-C4-C5 | 105.4 |
| C4-C5-O6 | 128.1 |
| C4-C5-N7 | 105.8 |
| O6-C5-N7 | 126.1 |
| C5-N7-Br8 | 119.0 |
| C5-N7-C9 | 113.2 |
| Br8-N7-C9 | 119.7 |
| N7-C9-C3 | 101.6 |